## Geometry and vibrations, calculated (isolated molecules, Å, at the energy minimum)

### F/C=C\CCl, C3H4ClF

9
C3H4ClF
H -0.0192 -2.2504 0.8359
C 0.4508 -0.2348 0.2921
H 1.4755 -0.3230 0.6213
H 0.1724 1.8823 0.4014
C -0.0069 1.0566 -0.2802
Cl 0.9141 1.4440 -1.7714
F -1.6077 -1.2990 0.0330
C -0.3236 -1.3027 0.4204
H -1.0554 1.0269 -0.5525

Frequencies (harmonic, cm-1): 58, 232, 247, 482, 646, 747, 803, 933, 939, 1000, 1117, 1213, 1267, 1302, 1416, 1498, 1727, 3103, 3173, 3208, 3237
Zero-point energy: 40.5 kcal/mol
Entropy at 298.15 K (vibrations below 60 cm^-1 counted as 60): 319.5 J/(mol K)
Rotational constants (GHz): 11.135, 1.787, 1.692

### CO/C(=C\[P@](C)CC#N)c1nc(OCCO)c(C)cc1OC, C15H21N2O4P

43
C15H21N2O4P
H -3.6659 2.5682 2.4756
H 1.6409 4.9324 1.2533
H -3.2339 -1.5601 -1.5431
H -3.6857 3.2688 0.8730
C -1.2011 1.9666 1.2365
C 2.0645 -4.4713 -0.4350
O 2.0475 0.1996 -0.4131
C -3.6908 2.3236 1.4146
H 0.5348 4.1418 0.1310
H -4.6179 1.7980 1.1957
H 2.0613 -2.4199 -2.5588
C 0.8609 -4.5075 -1.2546
H -2.5520 -3.1906 -1.3256
C 2.9983 -2.3349 -2.0087
H 1.5470 0.2939 -2.4243
H 0.8700 1.5994 -1.4173
C -1.4864 -0.5148 0.1524
H 1.8330 -4.8604 0.5563
H 2.6051 1.5810 -1.7759
N -0.1011 -4.4844 -1.8981
C 1.1407 3.9905 1.0323
H 0.6717 2.8966 2.8240
O -1.0989 3.1954 1.7836
H 3.7420 -3.0024 -2.4447
C 1.7369 0.9604 -1.5812
C -0.2360 0.0605 0.3812
O 2.1639 3.0467 0.8277
P 2.7988 -2.7636 -0.2346
C -2.6262 0.2285 0.4821
N -0.1191 1.2937 0.9135
H -0.0210 4.5324 2.7761
C 0.2012 3.6464 2.1867
C -2.7747 -2.2500 -0.8330
C 1.2583 -1.9210 0.1864
O -1.5234 -1.7581 -0.3844
H 1.7329 2.1812 0.7882
H 0.4687 -2.5099 0.6330
C -2.5084 1.4884 1.0361
C 1.0334 -0.6108 0.0278
H 2.8249 -5.1187 -0.8710
H -3.6124 -0.1778 0.3091
H 3.3733 -1.3167 -2.0759
H -3.4550 -2.4207 0.0032

Frequencies (harmonic, cm-1): 22, 37, 46, 50, 63, 64, 74, 83, 111, 116, 132, 137, 140, 149, 154, 174, 194, 206, 216, 229, 244, 259, 266, 277, 285, 311, 362, 371, 379, 397, 426, 446, 475, 497, 502, 512, 592, 626, 671, 673, 685, 702, 717, 720, 739, 760, 782, 810, 823, 836, 893, 898, 912, 926, 950, 979, 993, 1027, 1053, 1065, 1078, 1086, 1112, 1129, 1181, 1182, 1185, 1200, 1210, 1225, 1226, 1232, 1246, 1275, 1288, 1306, 1314, 1327, 1369, 1394, 1405, 1418, 1440, 1449, 1456, 1466, 1473, 1480, 1484, 1484, 1486, 1495, 1497, 1506, 1510, 1514, 1515, 1519, 1621, 1651, 1668, 2282, 2995, 3019, 3030, 3034, 3045, 3060, 3067, 3089, 3089, 3106, 3112, 3118, 3121, 3130, 3133, 3148, 3162, 3163, 3190, 3203, 3695
Zero-point energy: 217.8 kcal/mol
Entropy at 298.15 K (vibrations below 60 cm^-1 counted as 60): 700.6 J/(mol K)
Rotational constants (GHz): 0.401, 0.178, 0.133

### C[Si](C)(C)[C@H]1C[C@H]2[C@H]1OCN[C@H]2S(=O)(=O)[C@@H](O)NC(N)=O, C11H23N3O5SSi

44
C11H23N3O5SSi
H -1.8196 2.2759 0.6489
N -0.9591 1.0445 -4.4415
H -1.2126 3.7260 -2.9462
H -2.2499 1.4954 -2.9048
O -2.1377 -0.7620 -3.6899
N -1.9483 0.5633 -0.5087
H -3.0812 1.1081 1.1252
S -0.0544 1.7287 -1.9877
H -1.3263 -1.8410 -5.7386
O 1.2217 1.4099 -2.5680
H 0.3039 -3.4882 3.0756
H 2.3676 -0.9462 0.2121
C 0.0871 0.8216 1.2990
C 0.2887 -2.6552 2.3696
H -0.6176 -0.4426 -6.4006
H 3.5892 -0.9904 3.8938
H -0.0673 -1.0655 0.4078
H 0.7156 -3.0147 1.4316
H 2.3050 0.8134 -0.0282
Si 1.2522 -1.2185 3.0833
C -1.3914 -0.2619 -4.5123
H 3.5070 -2.0965 2.5235
H 1.9921 1.0011 2.4166
C 2.9982 -1.7858 3.4376
O -1.2171 0.7132 1.8321
C 0.4195 -0.6369 4.6476
H 0.3086 -1.4542 5.3620
H -0.7023 -0.4671 -1.8117
O -0.2076 2.9430 -1.2192
H -0.5720 -0.2437 4.4195
H 0.9925 0.1549 5.1323
O -1.3286 3.1825 -3.7373
C 1.3779 0.2502 1.9131
C -1.3126 1.8516 -3.3317
H -2.4884 -0.2887 -0.5441
C 0.2902 -0.0798 0.1058
H 2.9993 -2.6360 4.1218
H -0.7536 -2.3860 2.1946
C 1.8006 -0.0409 0.4187
H 0.2666 1.8670 1.0212
H -0.0833 1.2799 -4.8819
C -0.6152 0.3069 -1.0483
C -2.0564 1.2200 0.7863
N -0.8811 -0.9554 -5.5786

Frequencies (harmonic, cm-1): 21, 28, 38, 51, 57, 70, 84, 102, 125, 135, 153, 163, 170, 174, 196, 203, 218, 223, 233, 235, 244, 276, 290, 330, 338, 353, 388, 397, 424, 432, 454, 463, 497, 518, 529, 548, 576, 588, 607, 619, 661, 665, 679, 694, 699, 705, 735, 752, 768, 771, 779, 817, 836, 861, 867, 876, 920, 932, 982, 999, 1016, 1021, 1064, 1088, 1096, 1114, 1134, 1137, 1166, 1169, 1182, 1192, 1220, 1228, 1249, 1261, 1274, 1283, 1287, 1294, 1300, 1313, 1326, 1332, 1345, 1362, 1371, 1408, 1422, 1433, 1441, 1458, 1462, 1464, 1470, 1474, 1481, 1499, 1508, 1511, 1560, 1638, 1770, 3007, 3022, 3025, 3026, 3045, 3060, 3072, 3075, 3090, 3100, 3102, 3106, 3108, 3110, 3112, 3116, 3133, 3150, 3568, 3597, 3602, 3720, 3738
Zero-point energy: 226.0 kcal/mol
Entropy at 298.15 K (vibrations below 60 cm^-1 counted as 60): 683.0 J/(mol K)
Rotational constants (GHz): 0.531, 0.140, 0.133

### C[Si](C)(C)[C@H]1C[C@H]2[C@H]1OCN[C@@H]2S(=O)(=O)[C@H](O)NC(N)=O, C11H23N3O5SSi

44
C11H23N3O5SSi
H 2.2468 5.3550 2.9495
N 0.2867 1.6697 -1.1189
H 0.6488 5.6986 2.4731
H -4.0738 -3.0092 -1.4228
O 2.8748 0.1595 -0.4221
H 0.1212 -2.5129 -2.0243
H 2.3638 3.0521 -0.7040
H 0.1146 1.8449 0.9716
H -2.9942 -1.2989 0.7408
H -3.0111 -4.0385 -2.3818
H 3.1815 3.3534 2.1052
C 0.5033 1.1522 0.2253
H -0.2056 2.5496 -1.0982
H 0.4467 -0.9284 -0.2553
H -0.3673 1.2580 -3.0317
H 0.7197 -3.1954 -0.5064
C 1.5353 4.3135 1.3342
H -1.3070 -4.3152 1.5647
H -1.2708 -0.2817 2.1900
C -1.9660 -1.3502 0.3735
O 2.4485 0.7680 1.9592
N 1.4120 5.0465 2.4847
C -0.1967 0.7293 -2.0992
N 2.7102 3.6010 1.2488
H -0.3128 -1.7534 1.9215
H 0.5717 -0.0295 -2.2496
H -2.0341 0.7791 0.0454
H -0.0254 -4.2396 -1.7100
C -0.1568 -0.2076 0.2955
S 2.2666 1.0299 0.5562
C 2.9158 2.7050 0.1682
H -2.9255 -2.2798 -2.5477
C -0.8710 -0.9572 1.4348
O 4.2859 2.5637 -0.0337
H -3.0418 -4.2183 1.2640
C -3.0681 -3.0947 -1.8371
H -2.0443 -5.3304 0.3284
O 0.6697 4.2766 0.4761
Si -1.7741 -3.0092 -0.4964
H 4.4177 1.7553 -0.5461
C -0.0791 -3.2519 -1.2477
O -1.4408 0.0638 -1.7810
C -1.5058 -0.0838 -0.3810
C -2.0692 -4.3392 0.7844

Frequencies (harmonic, cm-1): 26, 28, 38, 46, 67, 82, 84, 90, 117, 146, 154, 164, 170, 179, 192, 197, 206, 221, 225, 227, 235, 270, 280, 313, 330, 348, 372, 399, 424, 432, 455, 466, 507, 517, 524, 542, 576, 586, 608, 621, 662, 665, 677, 690, 696, 704, 725, 745, 768, 778, 781, 822, 836, 862, 864, 874, 930, 944, 965, 993, 1015, 1035, 1061, 1089, 1096, 1109, 1135, 1158, 1162, 1170, 1182, 1185, 1214, 1224, 1250, 1255, 1270, 1274, 1284, 1286, 1288, 1294, 1321, 1339, 1341, 1352, 1370, 1398, 1412, 1427, 1433, 1459, 1461, 1463, 1471, 1473, 1480, 1490, 1502, 1526, 1559, 1638, 1766, 2973, 3023, 3025, 3026, 3044, 3060, 3067, 3091, 3101, 3104, 3107, 3108, 3109, 3109, 3113, 3117, 3129, 3145, 3586, 3597, 3602, 3721, 3749
Zero-point energy: 225.7 kcal/mol
Entropy at 298.15 K (vibrations below 60 cm^-1 counted as 60): 684.3 J/(mol K)
Rotational constants (GHz): 0.555, 0.140, 0.135

### C[Si](C)(C)[C@H]1C[C@H]2[C@@H]1OCN[C@H]2S(=O)(=O)[C@H](O)NC(N)=O, C11H23N3O5SSi

44
C11H23N3O5SSi
H -1.8381 0.6705 1.9781
C -2.5632 -1.1292 1.4240
H -1.9481 4.7881 0.1656
C 1.9679 -4.6394 0.4423
N -2.2981 0.2670 1.1675
O -0.5748 2.6063 1.1472
H -0.4660 6.3570 -2.5063
H 1.9852 -4.9650 1.4833
H 2.4566 -1.2329 -1.6221
N -0.9690 6.0569 -1.6900
C -0.1990 -0.5227 0.0589
O -1.7479 4.3373 -2.9514
O -3.0491 2.4061 -1.7419
C -0.4672 -1.9196 0.6725
H 4.7541 -2.8816 0.5579
C -2.4979 2.9438 -0.6097
N -2.1778 4.3462 -0.7088
C 3.9374 -2.3747 1.0740
H -0.5199 6.2446 -0.8118
O 0.0010 2.1962 -1.2401
H 4.1279 -1.3017 1.0229
H 3.9712 -2.6698 2.1237
H -3.2233 -1.2218 2.2810
H 0.2175 -0.6263 -0.9408
H 0.9936 -4.9032 0.0279
C -1.4180 0.3812 0.0159
H -3.0486 -1.5525 0.5382
H 2.7237 -5.2105 -0.0989
Si 2.2900 -2.8040 0.3064
C 0.9554 -1.8895 1.2594
C -1.6092 4.8600 -1.8560
H -3.1546 2.7777 0.2427
C 2.2965 -2.3051 -1.4966
H -2.0009 0.1729 -0.8857
S -0.9316 2.0922 -0.1541
H 1.3605 -2.5667 -1.9931
C 0.9375 -0.3398 1.0900
O -1.3968 -1.8602 1.7482
H -0.7571 -2.7230 -0.0131
H 3.1011 -2.8213 -2.0235
H 0.6049 0.1679 1.9932
H 0.9708 -2.2380 2.2949
H 1.8357 0.1539 0.7226
H -2.6323 2.8727 -2.4947

Frequencies (harmonic, cm-1): 24, 27, 35, 41, 57, 80, 90, 93, 118, 136, 146, 154, 166, 181, 193, 202, 208, 213, 220, 247, 260, 270, 282, 302, 344, 347, 357, 361, 390, 440, 493, 504, 520, 525, 541, 571, 610, 640, 662, 676, 689, 692, 702, 705, 721, 762, 766, 770, 779, 804, 828, 856, 858, 866, 873, 884, 912, 922, 961, 979, 998, 1004, 1035, 1073, 1087, 1105, 1120, 1137, 1146, 1172, 1188, 1207, 1213, 1231, 1243, 1262, 1273, 1289, 1289, 1294, 1294, 1299, 1308, 1320, 1349, 1358, 1362, 1368, 1381, 1408, 1459, 1460, 1461, 1470, 1472, 1478, 1496, 1499, 1510, 1512, 1560, 1642, 1764, 3008, 3015, 3023, 3026, 3027, 3052, 3052, 3070, 3102, 3103, 3107, 3108, 3109, 3110, 3110, 3112, 3127, 3139, 3490, 3493, 3594, 3625, 3714
Zero-point energy: 225.8 kcal/mol
Entropy at 298.15 K (vibrations below 60 cm^-1 counted as 60): 682.8 J/(mol K)
Rotational constants (GHz): 0.542, 0.131, 0.118

### C[C@]1(B(O)O)OCC[C@H]2CCN[C@H]21, C8H16BNO3

29
C8H16BNO3
H -1.0658 1.5716 0.7699
H 2.4411 0.3780 1.2613
H 1.4660 -2.5817 -0.8359
H 1.2231 1.8507 -1.2153
C -0.1485 2.0253 0.3906
H 1.7811 2.5627 1.1833
H 1.4873 -2.4203 0.9334
H -0.3502 3.0730 0.1748
O -0.6529 -0.7725 2.4138
H -0.0299 0.7166 -2.8518
C 0.0170 -1.1898 -0.0627
H 0.2345 -0.3758 2.3204
C 0.9835 1.8449 1.3918
O -0.7228 -1.3412 -1.2939
H 0.2046 -3.3446 0.1433
H -1.1822 1.8621 -2.1731
C -0.5861 0.9746 -1.9489
B -0.9995 -1.2195 1.1876
O -2.2145 -1.8134 1.0275
H -2.1148 -0.4613 -2.4552
C 0.8449 -2.4677 0.0538
C 0.9919 0.0059 -0.1750
H 0.6635 1.9794 2.4241
C 0.3893 1.2645 -0.8176
C -1.4904 -0.1889 -1.6062
H -2.1502 0.0652 -0.7678
H -2.3089 -2.1135 0.1194
N 1.4398 0.4513 1.1703
H 1.8492 -0.3354 -0.7618

Frequencies (harmonic, cm-1): 69, 113, 142, 192, 206, 220, 242, 269, 295, 306, 333, 389, 421, 466, 489, 537, 570, 615, 650, 658, 664, 699, 824, 854, 873, 888, 904, 929, 941, 947, 984, 1010, 1029, 1037, 1055, 1100, 1106, 1110, 1132, 1146, 1156, 1182, 1200, 1232, 1241, 1276, 1290, 1297, 1321, 1342, 1359, 1378, 1386, 1394, 1401, 1415, 1426, 1437, 1472, 1484, 1493, 1502, 1507, 1516, 1533, 2997, 3014, 3025, 3028, 3030, 3039, 3056, 3083, 3091, 3101, 3110, 3115, 3120, 3507, 3575, 3829
Zero-point energy: 159.2 kcal/mol
Entropy at 298.15 K (vibrations below 60 cm^-1 counted as 60): 438.5 J/(mol K)
Rotational constants (GHz): 1.026, 0.859, 0.674